## Electron affinities of radicals, computed (isolated molecules, 298.15 K, ±0.02 eV)

radical	anion	electron affinity (eV)
CO[C](O)C(=O)OCC#N	CO[C-](O)C(=O)OCC#N	1.527
COC([O])C(=O)OCC#N	COC([O-])C(=O)OCC#N	3.357
COC(O)C(=O)O[CH]C#N	COC(O)C(=O)O[CH-]C#N	2.073
CO[C](O)C(=O)OCC(C)=O	CO[C-](O)C(=O)OCC(C)=O	1.434
COC([O])C(=O)OCC(C)=O	COC([O-])C(=O)OCC(C)=O	3.207
COC(O)C(=O)O[CH]C(C)=O	COC(O)C(=O)O[CH-]C(C)=O	2.485
[CH2]C(=O)COC(=O)C(O)OC	[CH2-]C(=O)COC(=O)C(O)OC	2.583
CO[C](O)C(=O)OCC(C)C	CO[C-](O)C(=O)OCC(C)C	1.067
COC([O])C(=O)OCC(C)C	COC([O-])C(=O)OCC(C)C	2.823
CO[C](O)C(=O)OCC(F)(F)F	CO[C-](O)C(=O)OCC(F)(F)F	1.426
COC([O])C(=O)OCC(F)(F)F	COC([O-])C(=O)OCC(F)(F)F	3.042
CO[C](O)C(=O)OCC(N)=O	CO[C-](O)C(=O)OCC(N)=O	1.663
COC(O)C(=O)O[CH]C(N)=O	COC(O)C(=O)O[CH-]C(N)=O	1.960
COC(O)C(=O)OCC([NH])=O	COC(O)C(=O)OCC([NH-])=O	3.444
CO[C](O)C(=O)OCC1CC1	CO[C-](O)C(=O)OCC1CC1	1.092
COC([O])C(=O)OCC1CC1	COC([O-])C(=O)OCC1CC1	2.836
CO[C](O)C(=O)OCCO	CO[C-](O)C(=O)OCCO	1.618
COC([O])C(=O)OCCO	COC([O-])C(=O)OCCO	3.327
COC(O)C(=O)OCC[O]	COC(O)C(=O)OCC[O-]	2.521
CO[C](O)C(=O)OCCc1ccccc1	CO[C-](O)C(=O)OCCc1ccccc1	1.156
COC([O])C(=O)OCCc1ccccc1	COC([O-])C(=O)OCCc1ccccc1	2.877
CO[C](O)C(=O)OCCl	CO[C-](O)C(=O)OCCl	1.504
COC([O])C(=O)OCCl	COC([O-])C(=O)OCCl	3.051
CO[C](O)C(=O)OCF	CO[C-](O)C(=O)OCF	1.374
COC([O])C(=O)OCF	COC([O-])C(=O)OCF	3.035
CO[C](O)C(=O)OCN	CO[C-](O)C(=O)OCN	1.061
COC([O])C(=O)OCN	COC([O-])C(=O)OCN	2.840
CO[C](O)C(=O)OCN(C)C	CO[C-](O)C(=O)OCN(C)C	1.154
COC([O])C(=O)OCN(C)C	COC([O-])C(=O)OCN(C)C	2.777